Reaction thermochemistry, computed (isolated molecules, 298.15 K, from a machine-learned potential, ±0.5 kcal/mol)

reaction: reaction enthalpy (kcal/mol)
C=CCCSCC#N + Br ⇌ N#CCSCCCCBr: -16.9
C=CCCSCC#N + [H][H] ⇌ CCCCSCC#N: -30.0